Bond strengths (calculated, gas phase, 298.15 K, from a machine-learned potential, ±0.02 eV)

CC(C)COc1cccc(S)c1

bond,radicals formed,bond dissociation enthalpy (eV)
C-C,[CH3] + C[CH]COc1cccc(S)c1,3.895
C-C,C[CH]C + [CH2]Oc1cccc(S)c1,3.782
C-O,[CH2]C(C)C + [O]c1cccc(S)c1,2.962
C-O,CC(C)C[O] + Sc1c[c]ccc1,4.422
C-S,CC(C)COc1c[c]ccc1 + [SH],3.795
C-H,[CH2]C(C)COc1cccc(S)c1 + [H],4.416
C-H,C[C](C)COc1cccc(S)c1 + [H],4.243
C-H,CC(C)[CH]Oc1cccc(S)c1 + [H],4.194
C-H,CC(C)COc1[c]ccc(S)c1 + [H],4.913
C-H,CC(C)COc1c[c]cc(S)c1 + [H],4.871
C-H,CC(C)COc1cc[c]c(S)c1 + [H],4.935
S-H,CC(C)COc1cccc([S])c1 + [H],3.465
C-H,CC(C)COc1[c]c(S)ccc1 + [H],4.912

CB(C)Cc1ccc(C#N)cc1

bond,radicals formed,bond dissociation enthalpy (eV)
C-B,[CH3] + C[B]Cc1ccc(C#N)cc1,4.521
C-B,C[B]C + [CH2]c1ccc(C#N)cc1,3.927
C-C,[CH2]B(C)C + N#Cc1cc[c]cc1,4.259
C-C,CB(C)Cc1cc[c]cc1 + [C]#N,5.850
C-H,[CH2]B(C)Cc1ccc(C#N)cc1 + [H],4.163
C-H,CB(C)[CH]c1ccc(C#N)cc1 + [H],3.711
C-H,CB(C)Cc1[c]cc(C#N)cc1 + [H],4.900
C-H,CB(C)Cc1c[c]c(C#N)cc1 + [H],4.951

Oc1ccc(C(F)F)[nH]1

bond,radicals formed,bond dissociation enthalpy (eV)
C-O,[OH] + FC(F)c1cc[c][nH]1,5.043
C-C,Oc1cc[c][nH]1 + F[CH]F,4.997
C-F,Oc1ccc([CH]F)[nH]1 + [F],4.655
O-H,[O]c1ccc(C(F)F)[nH]1 + [H],3.073
C-H,Oc1[c]cc(C(F)F)[nH]1 + [H],5.237
C-H,Oc1c[c]c(C(F)F)[nH]1 + [H],5.188
C-H,Oc1ccc([C](F)F)[nH]1 + [H],4.119
N-H,OC1=CC=C(C(F)F)[N]1 + [H],3.648